Distorted molecules, calculated positions (Å) and forces (eV/Å, ±0.009). Atoms in the order of the SMILES, hydrogens last

O=C1OC[C@H](CCO)[C@@H]1c1ccc(Cl)cc1

Energy above the relaxed shape: 6.520 eV

29
positions, forces
O 0.303 -1.046 -3.625 -0.801 0.488 1.401
C -0.212 -0.631 -2.621 -0.927 1.245 1.527
O -0.752 0.680 -2.520 2.881 -3.019 -8.512
C -1.302 1.159 -1.468 3.899 -1.846 6.185
C -1.496 -0.110 -0.539 6.987 2.925 -0.189
C -1.448 0.235 0.898 6.602 -5.134 3.016
C -2.530 0.858 1.498 -7.439 -2.168 1.361
O -2.724 2.068 0.951 -1.059 4.473 -0.256
C -0.327 -1.139 -1.138 2.277 8.504 -0.943
C 1.153 -0.860 -0.520 -10.526 -11.655 3.327
C 1.354 -1.790 0.535 5.807 2.164 2.085
C 2.613 -1.589 1.358 -3.954 4.853 -7.180
C 3.386 -0.430 0.973 0.904 -0.764 -0.206
Cl 5.037 -0.259 1.777 -1.755 0.014 -0.722
C 3.054 0.422 -0.114 1.526 0.287 1.545
C 1.817 0.119 -0.739 7.923 10.963 -3.065
H -2.116 1.678 -1.616 -4.538 2.380 -1.034
H -0.515 1.890 -1.114 -1.075 -0.504 0.994
H -2.313 -0.584 -0.725 -5.460 -2.613 -1.271
H -1.285 -0.894 1.459 -0.793 2.805 -1.119
H -0.470 0.720 1.402 -1.615 -0.662 -2.046
H -3.600 0.202 1.112 2.579 1.065 1.435
H -2.538 0.814 2.610 0.188 0.176 -0.690
H -3.460 2.625 1.351 1.543 -1.592 -0.592
H -0.476 -2.085 -1.066 -1.461 -5.988 0.508
H 0.793 -2.624 0.809 -1.209 -1.034 -0.078
H 2.870 -2.152 2.102 1.449 -3.266 4.157
H 3.771 1.322 -0.390 -1.866 -2.120 0.548
H 1.533 0.827 -1.507 -0.085 0.022 -0.184

C[Si](C)(C)CN=C=N

Energy above the relaxed shape: 0.257 eV

20
positions, forces
C -0.343 -2.095 -1.218 0.772 -0.238 0.330
Si 0.002 -0.371 -0.577 -1.150 0.271 -0.269
C 1.060 0.615 -1.736 1.155 -1.731 0.049
C -1.629 0.528 -0.287 -0.144 -0.364 -0.638
C 0.847 -0.520 1.071 1.044 -0.449 0.581
N 1.160 0.779 1.645 0.561 -0.659 -1.129
C 0.436 1.468 2.293 -2.164 3.115 3.369
N -0.235 2.327 2.959 1.161 -1.696 -3.165
H -0.902 -2.722 -0.522 -0.200 0.218 0.039
H 0.607 -2.626 -1.359 -0.081 0.118 -0.134
H -0.853 -2.082 -2.169 -0.212 0.022 -0.283
H 2.013 0.052 -1.918 -0.681 0.528 0.124
H 1.309 1.578 -1.384 0.293 1.041 0.637
H 0.597 0.746 -2.682 -0.545 0.000 -0.937
H -2.191 0.656 -1.233 0.312 -0.148 0.374
H -2.270 -0.042 0.390 0.033 0.088 0.026
H -1.485 1.520 0.115 0.069 0.264 0.249
H 0.286 -1.111 1.797 -0.240 -0.052 -0.098
H 1.815 -1.029 0.976 -0.213 -0.050 -0.189
H -0.174 2.308 3.944 0.231 -0.279 1.063

O=P(O)(O)CF

Energy above the relaxed shape: 1.978 eV

10
positions, forces
O 0.140 1.150 -1.507 -0.509 2.444 -2.787
P 0.211 0.156 -0.521 1.868 -6.255 3.395
O 1.549 -0.004 0.337 3.449 2.042 -3.515
O 0.042 -1.466 -0.903 -1.642 2.808 -3.904
C -0.670 0.141 0.958 -6.744 4.841 2.584
F -2.136 -0.066 0.661 1.829 -0.397 -0.118
H 2.301 0.333 -0.353 -2.125 -1.232 2.728
H -0.402 -1.413 -1.862 1.293 -0.678 2.970
H -0.905 1.270 1.463 1.729 -2.775 -1.414
H -0.495 -0.507 1.781 0.852 -0.799 0.058

CC[C@](O)(C#N)OC(C)=O

Energy above the relaxed shape: 0.313 eV

19
positions, forces
C 1.127 -0.332 2.636 0.078 0.002 -0.046
C -0.027 -0.069 1.683 -0.469 0.082 -0.284
C 0.379 -0.172 0.227 0.179 -0.248 -0.926
O 0.821 -1.451 -0.027 -0.107 0.152 0.177
C 1.418 0.845 -0.098 -0.105 0.025 -0.030
N 2.223 1.653 -0.282 0.000 -0.015 0.025
O -0.793 0.149 -0.638 -0.276 0.551 6.381
C -0.700 0.048 -1.876 0.189 -0.312 -3.923
C -1.965 0.472 -2.548 -0.120 0.016 -0.388
O 0.296 -0.348 -2.429 0.714 -0.321 -0.829
H 1.929 0.390 2.492 -0.008 -0.011 0.002
H 1.530 -1.330 2.488 0.002 0.001 -0.009
H 0.782 -0.250 3.665 -0.025 0.007 -0.038
H -0.824 -0.799 1.819 -0.007 0.000 0.033
H -0.450 0.923 1.839 -0.004 0.005 0.020
H 1.084 -1.478 -0.957 -0.006 0.054 -0.112
H -1.862 0.345 -3.619 -0.052 0.012 -0.019
H -2.168 1.514 -2.310 0.005 -0.002 -0.013
H -2.795 -0.122 -2.172 0.011 0.002 -0.019

C=CC(=O)CCO

Energy above the relaxed shape: 4.488 eV

15
positions, forces
C -2.526 0.370 0.680 9.563 -1.655 -2.424
C -1.560 0.898 -0.302 -12.851 2.492 2.240
C -0.279 0.562 -0.539 -3.951 -10.153 12.116
O 0.366 1.204 -1.106 10.994 11.293 -11.950
C 0.489 -0.402 0.452 -2.432 -3.062 -4.847
C 1.935 -0.478 -0.030 -0.743 -4.714 3.326
O 1.925 -0.976 -1.342 1.753 -5.309 3.603
H -1.945 -0.402 1.285 -1.206 0.698 -0.505
H -3.489 0.405 0.943 -3.511 1.285 0.233
H -2.086 1.822 -0.880 1.890 -2.266 0.795
H -0.166 -1.362 0.276 1.950 0.935 0.616
H 0.344 -0.139 1.406 -0.387 1.234 3.570
H 2.403 -1.380 0.625 -0.580 2.396 -1.288
H 2.410 0.457 0.196 0.659 0.348 -0.543
H 1.810 -0.223 -1.731 -1.149 6.481 -4.946

CN(/C=C\CN)C[SiH3]

Energy above the relaxed shape: 0.209 eV

22
positions, forces
C -0.943 -1.957 -1.366 -0.422 -1.039 -0.312
N -0.018 -1.244 -0.526 0.555 -0.149 -0.956
C 0.839 -0.421 -1.204 1.229 1.314 1.199
C 1.676 0.591 -0.796 -0.651 -0.789 -0.235
C 1.876 1.173 0.558 -1.243 0.173 0.884
N 0.659 1.939 1.019 0.382 0.175 -0.713
C -0.503 -0.950 0.789 -0.084 0.351 0.155
Si -1.857 0.331 0.803 -1.448 0.304 0.502
H -1.848 -1.367 -1.632 0.511 -0.267 -0.032
H -0.411 -2.322 -2.269 -0.469 0.476 0.414
H -1.284 -2.874 -0.846 0.070 0.503 -0.116
H 0.942 -0.657 -2.230 -0.172 -0.325 -0.888
H 2.282 1.011 -1.583 0.013 -0.016 -0.124
H 2.042 0.421 1.322 -0.040 -0.356 0.053
H 2.760 1.775 0.606 0.551 0.507 -0.369
H 0.874 2.449 1.879 -0.087 -0.076 -0.432
H 0.411 2.621 0.280 0.268 -0.472 0.778
H -0.845 -1.870 1.216 -0.369 -0.585 0.312
H 0.284 -0.609 1.430 0.520 0.178 0.166
H -1.972 1.016 2.116 0.110 -0.080 -0.157
H -1.814 1.298 -0.300 0.159 0.009 -0.120
H -3.211 -0.362 0.646 0.613 0.163 -0.007

FC(F)(F)[C@H]([SiH3])c1ccccc1

Energy above the relaxed shape: 0.383 eV

21
positions, forces
F -1.428 -0.182 -2.408 0.001 -0.002 0.013
C -0.298 0.537 -2.294 -0.011 -0.011 -0.004
F -0.666 1.804 -2.080 -0.004 0.015 0.005
F 0.304 0.502 -3.491 0.005 -0.002 -0.006
C 0.619 0.014 -1.216 0.066 0.016 -0.001
Si 1.084 -1.813 -1.448 0.006 0.006 -0.016
C 0.092 0.244 0.181 0.197 -0.024 -0.394
C -1.116 -0.310 0.610 1.463 0.144 -1.915
C -1.474 -0.050 1.876 -5.920 -2.720 1.901
C -0.816 0.666 2.796 1.864 1.379 0.849
C 0.393 1.211 2.380 0.310 0.267 0.211
C 0.840 1.004 1.080 0.004 -0.001 0.027
H 1.543 0.584 -1.336 0.003 -0.001 -0.016
H 1.561 -2.060 -2.821 -0.001 0.001 0.009
H -0.081 -2.663 -1.155 -0.003 0.003 -0.002
H 2.162 -2.086 -0.482 -0.004 -0.003 0.007
H -1.708 -0.906 -0.070 -0.097 0.018 0.195
H -2.509 -0.522 2.222 2.184 0.995 -0.726
H -1.168 0.828 3.804 -0.130 -0.113 -0.111
H 0.985 1.804 3.062 0.062 0.026 -0.020
H 1.777 1.438 0.760 0.005 0.004 -0.008

Cc1ccc([C@H](Cl)CO)cc1

Energy above the relaxed shape: 1.908 eV

22
positions, forces
C -1.546 -3.298 -0.511 -1.104 -4.178 0.900
C -0.821 -2.161 -0.223 -2.457 8.724 -7.742
C -1.154 -0.941 -1.313 1.198 -1.726 2.320
C -0.505 0.287 -1.233 -1.081 -1.368 -0.476
C 0.434 0.527 -0.236 0.800 -0.476 1.231
C 1.065 1.881 -0.122 0.025 -0.005 -0.003
Cl 2.865 1.761 -0.029 0.010 0.020 0.004
C 0.584 2.641 1.103 0.011 0.010 0.023
O 1.101 3.947 1.174 0.004 0.013 -0.007
C 0.717 -0.487 0.680 0.016 1.531 -0.822
C 0.068 -1.710 0.595 2.361 -1.831 3.896
H -2.469 -3.230 -1.083 0.217 0.518 0.064
H -1.784 -3.697 0.475 -0.389 -0.847 -0.060
H -0.896 -4.016 -1.010 -0.150 -0.304 -0.040
H -1.882 -1.110 -2.097 -0.039 -0.168 0.066
H -0.733 1.064 -1.951 -0.043 0.012 -0.055
H 0.869 2.473 -1.013 0.005 -0.002 -0.004
H 0.821 2.062 2.000 -0.001 -0.012 -0.017
H -0.500 2.736 1.036 -0.011 -0.002 -0.001
H 2.060 3.876 1.181 -0.013 -0.004 -0.002
H 1.459 -0.323 1.450 -0.056 -0.082 -0.030
H 0.299 -2.488 1.311 0.699 0.178 0.754